Distorted molecules: calculated positions (Å) and forces (kJ/mol/Å, ±0.9); atoms in the order of the SMILES, hydrogens last

C[C@H](CC(=O)O)OC(=O)CCCO

Energy above the relaxed shape: 1050.7 kJ/mol

atom x y z Fx Fy Fz
C1 0.766 2.363 0.625 111.8 566.0 -228.0
C2 1.262 1.315 -0.183 604.4 -569.2 738.0
C3 2.229 1.490 -1.249 -345.3 528.9 -1.5
C4 2.800 0.456 -1.866 443.5 -1268.4 -176.6
O5 2.826 -0.996 -1.307 -18.4 816.3 -339.0
O6 3.377 0.741 -3.119 -24.0 -322.6 86.8
O7 0.338 0.376 -0.288 -321.0 83.1 -913.4
C8 -0.291 -0.490 0.354 388.0 83.0 653.4
O9 0.174 -0.558 1.520 -221.9 -157.8 -31.0
C10 -1.320 -1.286 -0.251 798.1 -465.0 -17.9
C11 -2.067 -1.939 0.686 441.2 -1137.6 262.5
C12 -3.017 -1.379 1.407 -977.3 392.6 421.1
O13 -2.755 -0.121 2.172 98.1 -100.3 -174.3
H14 0.125 2.911 -0.231 97.4 18.8 219.9
H15 0.080 1.982 1.303 -76.3 -35.0 163.0
H16 1.719 3.021 1.072 -294.1 -139.3 -107.5
H17 1.985 0.620 0.655 -84.8 191.6 -146.5
H18 1.595 1.803 -2.078 -18.2 96.5 -72.3
H19 2.879 2.353 -1.067 2.1 -26.9 6.7
H20 3.679 -0.160 -3.617 -108.5 276.6 227.4
H21 -0.625 -2.135 -0.880 -179.6 223.8 133.5
H22 -1.826 -0.814 -0.865 -439.3 449.2 -594.4
H23 -2.502 -3.049 0.232 87.5 301.4 112.3
H24 -1.330 -2.384 1.582 -87.8 74.8 -246.0
H25 -3.489 -1.897 2.288 73.1 -87.8 -140.8
H26 -3.908 -1.340 0.644 75.1 139.3 153.3
H27 -1.866 -0.361 2.498 -23.9 68.2 11.3

O=C=C/C=C\O

Energy above the relaxed shape: 319.7 kJ/mol

atom x y z Fx Fy Fz
O1 -1.915 -1.099 2.719 -278.9 -214.9 346.3
C2 -1.210 -0.564 2.042 553.0 377.4 -817.6
C3 -0.374 0.078 0.941 -310.7 -26.2 592.2
C4 -0.203 -0.512 -0.389 111.2 245.7 49.5
C5 0.507 0.194 -1.309 -217.1 -1203.0 -504.0
O6 1.019 1.242 -1.131 224.1 943.3 426.3
H7 -0.157 1.114 1.430 9.3 -184.9 -177.4
H8 -0.344 -1.525 -0.548 -64.9 -148.2 -32.7
H9 0.935 -0.469 -2.404 -161.8 173.1 306.4
H10 1.643 1.726 -1.588 135.9 37.8 -189.1

OC[C@H]1CC[C@@H]([C@H]2CO2)C1

Energy above the relaxed shape: 148.1 kJ/mol

atom x y z Fx Fy Fz
O1 -1.236 -1.480 -1.157 -31.3 168.6 -144.3
C2 -1.146 -2.089 0.069 -7.4 211.6 294.4
C3 -0.025 -1.418 1.007 116.6 -7.7 -29.9
C4 1.353 -1.211 0.256 -46.9 -600.7 -127.6
C5 1.241 0.031 -0.479 61.4 163.4 -42.3
C6 0.533 0.939 0.480 139.7 259.5 40.2
C7 -0.290 2.037 -0.154 -126.2 75.1 93.2
C8 -0.264 2.330 -1.616 -328.5 375.0 351.0
O9 -1.286 1.527 -1.036 -65.1 -50.2 -31.4
C10 -0.224 0.077 1.396 -345.7 -160.7 244.5
H11 -1.414 -0.488 -1.100 27.5 -180.9 21.2
H12 -0.908 -3.138 -0.051 -10.9 -13.5 -15.2
H13 -2.125 -1.927 0.649 105.8 -67.7 -59.0
H14 0.105 -2.049 1.921 -18.6 39.8 -75.1
H15 2.234 -1.389 0.901 -48.3 75.1 -8.0
H16 1.440 -2.137 -0.515 -1.1 183.8 144.9
H17 0.694 -0.007 -1.392 -45.5 -72.1 -56.7
H18 2.196 0.439 -0.729 70.4 30.5 -21.7
H19 1.334 1.440 1.063 -41.2 -2.4 -17.1
H20 -0.812 2.814 0.565 150.4 -132.8 -137.6
H21 0.336 1.820 -2.208 272.6 -179.1 -267.6
H22 -0.644 3.369 -1.860 74.3 -139.9 -19.4
H23 -1.329 0.259 1.396 54.7 22.6 -36.6
H24 -0.032 0.201 2.494 43.5 2.8 -99.8

C=C/C=C(/OC(C)=O)C(=O)C(N)=O

Energy above the relaxed shape: 30.2 kJ/mol

atom x y z Fx Fy Fz
C1 0.186 0.893 4.025 -19.3 -47.9 228.3
C2 0.199 0.999 2.726 28.4 71.0 -310.9
C3 0.027 -0.144 1.807 17.7 -8.5 222.5
C4 0.029 -0.166 0.483 45.4 159.6 -33.3
O5 -0.265 -1.329 -0.124 -132.2 -159.9 14.5
C6 0.380 -1.655 -1.247 76.9 32.6 -43.0
C7 -0.112 -2.885 -1.917 -169.4 83.6 123.1
O8 1.279 -0.962 -1.625 81.0 38.0 -67.3
C9 0.220 1.078 -0.342 -115.0 -117.2 -95.5
O10 0.873 2.020 -0.002 59.1 69.1 36.0
C11 -0.598 1.165 -1.683 -33.5 -21.6 -51.4
N12 -0.195 2.205 -2.452 71.1 -23.1 147.7
O13 -1.498 0.387 -1.990 70.9 51.6 49.0
H14 0.057 -0.065 4.523 -4.2 2.9 -17.9
H15 0.273 1.733 4.706 11.6 2.2 -32.6
H16 0.392 1.965 2.233 -23.0 -42.8 44.6
H17 -0.118 -1.087 2.345 -8.7 11.1 -43.3
H18 0.542 -3.252 -2.644 113.3 -42.9 -79.2
H19 -0.353 -3.592 -1.138 -3.7 -44.6 -5.1
H20 -1.050 -2.602 -2.404 2.4 -8.3 6.9
H21 -0.693 2.401 -3.289 -9.3 20.6 -35.0
H22 0.518 2.813 -2.040 -59.5 -25.5 -58.0

CP(C)CC(=O)[C@H](O)Br

Energy above the relaxed shape: 607.7 kJ/mol

atom x y z Fx Fy Fz
C1 0.991 1.736 1.519 -191.9 -1709.2 495.3
P2 1.573 1.140 0.036 -161.2 -276.7 -455.3
C3 -0.048 1.587 -1.111 234.4 -863.2 -146.9
C4 1.095 -0.879 0.074 751.6 280.8 173.2
C5 -0.158 -1.187 0.405 -621.9 -106.6 -280.8
O6 -0.813 -1.151 1.393 -41.8 44.9 344.4
C7 -1.110 -1.490 -0.822 -246.4 -286.9 126.7
O8 -2.527 -1.566 -0.597 251.6 154.7 384.3
Br9 -0.517 -3.685 -1.234 -16.6 161.3 31.3
H10 -0.156 1.218 1.823 295.2 160.2 -86.9
H11 1.718 1.041 2.450 -188.4 270.9 -246.8
H12 0.949 2.609 1.544 -23.4 1335.5 112.9
H13 0.057 2.496 -0.965 44.2 865.6 -16.9
H14 -0.924 1.274 -0.649 -141.8 -79.4 100.5
H15 0.022 1.078 -2.146 17.1 148.0 155.2
H16 1.884 -1.009 0.879 -115.5 -47.0 -31.3
H17 1.526 -1.384 -0.749 -1.5 -9.6 -119.7
H18 -0.940 -1.128 -1.785 44.2 51.5 -129.7
H19 -2.677 -1.376 0.509 111.9 -94.6 -409.7

CSC1=NCCO1

Energy above the relaxed shape: 42.1 kJ/mol

atom x y z Fx Fy Fz
C1 -0.935 2.514 0.598 3.5 -1.8 -0.5
S2 0.534 2.070 -0.340 15.1 35.1 -11.0
C3 0.398 0.342 -0.224 539.8 373.7 -341.2
N4 -0.443 -0.272 0.309 -644.9 -506.5 416.1
C5 -0.109 -1.734 0.218 23.3 75.1 -22.3
C6 1.020 -1.702 -0.816 13.1 5.6 -5.1
O7 1.420 -0.313 -0.834 67.4 -20.3 -42.8
H8 -1.821 2.118 0.114 -2.4 -0.1 -0.1
H9 -0.866 2.128 1.610 -0.4 0.8 0.7
H10 -0.964 3.600 0.609 -0.3 -0.5 0.5
H11 -0.951 -2.343 -0.102 -8.8 24.8 2.6
H12 0.228 -2.099 1.189 -5.7 16.4 2.7
H13 1.889 -2.298 -0.558 0.7 -0.2 -0.1
H14 0.674 -1.962 -1.816 -0.3 -2.2 0.6